Proton affinity by substituent (computed, isolated molecules, 298.15 K, from a machine-learned potential, ±0.02 eV)

substituent,molecule,product,proton affinity (eV)
phenoxy,CC(=O)CCN(C=O)COc1ccccc1,CC(=O)CCN(C=[OH+])COc1ccccc1,9.215
fluoro,CC(=O)CCN(C=O)CF,CC(=O)CCN(C=[OH+])CF,9.252
bromo,CC(=O)CCN(C=O)CBr,CC(=O)CCN(C=[OH+])CBr,9.337
hydroxy,CC(=O)CCN(C=O)CO,CC(=O)CCN(C=[OH+])CO,9.435
H,CC(=O)CCN(C)C=O,CC(=O)CCN(C)C=[OH+],9.620
propynyl,CC#CCN(C=O)CCC(C)=O,CC#CCN(C=[OH+])CCC(C)=O,9.692
amino,CC(=O)CCN(C=O)CN,CC(=O)CCN(C=[OH+])CN,9.693
trimethylsilyl,CC(=O)CCN(C=O)C[Si](C)(C)C,CC(=O)CCN(C=[OH+])C[Si](C)(C)C,9.849